## Computed vibrations of c1ncc2c(n1)C[C@@H](CCC[C@@H]1CCC[C@H]3CCOC[C@@H]13)CCN2, C20H31N3O (gas phase, harmonic)

Frequencies (harmonic, cm-1): 6, 18, 26, 56, 68, 86, 107, 142, 152, 181, 188, 201, 214, 242, 265, 294, 302, 305, 329, 342, 358, 386, 398, 437, 441, 448, 452, 487, 509, 521, 532, 555, 560, 597, 618, 633, 648, 680, 732, 764, 776, 800, 804, 836, 843, 857, 874, 879, 888, 905, 915, 923, 943, 969, 971, 979, 985, 992, 1001, 1014, 1024, 1036, 1042, 1054, 1078, 1081, 1089, 1100, 1104, 1119, 1130, 1148, 1153, 1173, 1178, 1180, 1186, 1207, 1212, 1215, 1237, 1247, 1256, 1259, 1272, 1284, 1292, 1296, 1304, 1305, 1314, 1321, 1330, 1336, 1343, 1354, 1358, 1369, 1370, 1376, 1383, 1383, 1388, 1394, 1397, 1399, 1402, 1407, 1410, 1420, 1429, 1430, 1479, 1480, 1483, 1489, 1491, 1492, 1494, 1499, 1504, 1509, 1514, 1517, 1522, 1528, 1607, 1627, 2989, 2990, 2992, 3005, 3010, 3014, 3019, 3023, 3027, 3028, 3028, 3029, 3030, 3032, 3037, 3045, 3054, 3065, 3068, 3068, 3075, 3078, 3079, 3083, 3088, 3091, 3105, 3111, 3139, 3196, 3599
Zero-point energy: 310.8 kcal/mol
Entropy at 298.15 K (vibrations below 60 cm^-1 counted as 60): 625.7 J/(mol K)
Rotational constants (GHz): 0.446, 0.100, 0.098